Effects of one substituent (computed, isolated molecules, 298.15 K, ±0.5 kcal/mol):

**Bond dissociation enthalpy**

substituent: molecule, product, bond dissociation enthalpy (kcal/mol)
amino: NN1CCC(Br)C1, NN1C[CH]C(Br)C1 + [H], 95.6
nitro: O=[N+]([O-])N1CCC(Br)C1, O=[N+]([O-])N1C[CH]C(Br)C1 + [H], 96.3
acetyl: CC(=O)N1CCC(Br)C1, CC(=O)N1C[CH]C(Br)C1 + [H], 96.4
carboxy: O=C(O)N1CCC(Br)C1, O=C(O)N1C[CH]C(Br)C1 + [H], 96.4
isopropyl: CC(C)N1CCC(Br)C1, CC(C)N1C[CH]C(Br)C1 + [H], 96.4
aminomethyl: NCN1CCC(Br)C1, NCN1C[CH]C(Br)C1 + [H], 96.8
trifluoromethyl: FC(F)(F)N1CCC(Br)C1, FC(F)(F)N1C[CH]C(Br)C1 + [H], 96.9
acetamido: CC(=O)NN1CCC(Br)C1, CC(=O)NN1C[CH]C(Br)C1 + [H], 98.0

**Deprotonation enthalpy**

substituent: molecule, product, deprotonation enthalpy (kcal/mol)
carbamoyl: NC(=O)CNC(=O)CON=O, NC(=O)CNC(=O)[CH-]ON=O, 353.9
chloro: O=NOCC(=O)NCCl, O=NO[CH-]C(=O)NCCl, 354.5
acetamido: CC(=O)NCNC(=O)CON=O, CC(=O)NCNC(=O)[CH-]ON=O, 356.6
fluoro: O=NOCC(=O)NCF, O=NO[CH-]C(=O)NCF, 357.3
methoxy: COCNC(=O)CON=O, COCNC(=O)[CH-]ON=O, 360.4
benzyl: O=NOCC(=O)NCCc1ccccc1, O=NO[CH-]C(=O)NCCc1ccccc1, 362.1
methyl: CCNC(=O)CON=O, CCNC(=O)[CH-]ON=O, 365.9
H: CNC(=O)CON=O, CNC(=O)[CH-]ON=O, 366.5